Reaction enthalpies from bond strengths (computed, gas phase, 298.15 K, bond dissociation enthalpies in kcal/mol, from a machine-learned potential, ±0.5 kcal/mol):

CCCC(=O)OCC=O + water, O -> O=CCOC(=O)CCO + methane, C; broken C-C in CCCC(=O)OCC=O 89.9, O-H in water, O 118.6; formed C-O in O=CCOC(=O)CCO 96.5, C-H in methane, C 104.7; ΔH 208.5 - 201.2 = 7.3 kcal/mol

O=[N+]([O-])c1cscn1 + methane, C -> Cc1nc([N+](=O)[O-])cs1 + hydrogen, [H][H]; broken C-H in O=[N+]([O-])c1cscn1 112.9, C-H in methane, C 104.7; formed C-C in Cc1nc([N+](=O)[O-])cs1 106.6, H-H in hydrogen, [H][H] 104.1; ΔH 217.6 - 210.7 = 6.9 kcal/mol

C=CCC=CCN(C)C + hydrogen chloride, Cl -> CN(C)CC=CCCl + ethylene, C=C; broken C-C in C=CCC=CCN(C)C 85.8, Cl-H in hydrogen chloride, Cl 103.0; formed C-Cl in CN(C)CC=CCCl 69.9, C-H in ethylene, C=C 110.5; ΔH 188.8 - 180.4 = 8.4 kcal/mol